Bond dissociation enthalpy by substituent (calculated, gas phase, 298.15 K, from a machine-learned potential, ±0.02 eV)

substituent: molecule, product, bond dissociation enthalpy (eV)
- silyl: COC(O)([SiH3])CNC(C)=O, COC([O])([SiH3])CNC(C)=O + [H], 4.073
- H: COC(O)CNC(C)=O, COC([O])CNC(C)=O + [H], 4.659
- carboxy: COC(O)(CNC(C)=O)C(=O)O, COC([O])(CNC(C)=O)C(=O)O + [H], 4.737
- difluoromethyl: COC(O)(CNC(C)=O)C(F)F, COC([O])(CNC(C)=O)C(F)F + [H], 4.743
- ethynyl: C#CC(O)(CNC(C)=O)OC, C#CC([O])(CNC(C)=O)OC + [H], 4.818
- hydroxy: COC(O)(O)CNC(C)=O, COC([O])(O)CNC(C)=O + [H], 4.841